Geometry (calculated, isolated molecules, Å, at the energy minimum)

c1cc(/N=N/[C@H]2CC[C@@H]3CCCC[C@@H]3C2)no1, C13H19N3O

36
C13H19N3O
C 1.02 6.15 1.30
C 0.40 5.01 0.93
C 1.38 4.01 1.22
N 1.34 2.61 1.05
N 0.25 2.22 0.60
C 0.20 0.77 0.42
C -0.91 0.22 1.31
C -1.07 -1.28 1.09
C -1.37 -1.59 -0.38
C -1.55 -3.09 -0.63
C -0.23 -3.87 -0.54
C 0.80 -3.28 -1.50
C 1.02 -1.80 -1.22
C -0.29 -1.01 -1.31
C -0.10 0.48 -1.04
N 2.48 4.52 1.71
O 2.26 5.89 1.77
H 0.74 7.18 1.30
H -0.58 4.87 0.53
H 1.16 0.35 0.72
H -1.84 0.74 1.07
H -0.68 0.43 2.36
H -1.89 -1.66 1.71
H -0.17 -1.79 1.42
H -2.31 -1.10 -0.63
H -1.97 -3.23 -1.63
H -2.27 -3.50 0.08
H -0.41 -4.92 -0.77
H 0.16 -3.83 0.48
H 1.74 -3.82 -1.42
H 0.45 -3.40 -2.53
H 1.74 -1.37 -1.93
H 1.46 -1.69 -0.23
H -0.66 -1.12 -2.34
H -1.01 1.02 -1.31
H 0.71 0.87 -1.67

Rotational constants (GHz): 1.614, 0.174, 0.168

c1cc(/N=N/[C@H]2CCCC[C@H]3CC[C@H]32)n[nH]1, C12H18N4

34
C12H18N4
C 1.83 4.18 -0.67
C 1.21 2.96 -0.58
C 1.56 2.48 0.70
N 1.22 1.28 1.35
N 0.50 0.54 0.65
C 0.13 -0.70 1.34
C -1.34 -0.58 1.79
C -2.30 0.04 0.77
C -2.60 -0.79 -0.47
C -1.39 -1.14 -1.33
C -0.56 -2.26 -0.75
C 0.70 -2.63 -1.57
C 1.58 -1.89 -0.54
C 0.38 -1.90 0.44
N 2.34 3.33 1.36
N 2.49 4.36 0.50
H 1.85 4.92 -1.45
H 0.59 2.47 -1.32
H 0.76 -0.78 2.22
H -1.68 -1.58 2.07
H -1.35 0.03 2.69
H -1.92 1.02 0.47
H -3.25 0.23 1.29
H -3.32 -0.23 -1.08
H -3.10 -1.71 -0.18
H -0.77 -0.25 -1.49
H -1.74 -1.46 -2.32
H -1.22 -3.10 -0.54
H 0.89 -3.70 -1.58
H 0.73 -2.26 -2.59
H 1.82 -0.88 -0.86
H 2.49 -2.37 -0.21
H 0.45 -2.77 1.10
H 3.04 5.14 0.78

Rotational constants (GHz): 0.949, 0.309, 0.289

c1cc(/N=N/[C@H]2CCCC[C@H]3CC[C@@H]32)n[nH]1, C12H18N4

34
C12H18N4
C -4.54 -2.55 -0.84
C -3.31 -2.14 -0.40
C -3.33 -0.74 -0.59
N -2.35 0.23 -0.32
N -1.31 -0.26 0.17
C -0.28 0.76 0.42
C 0.22 0.59 1.86
C 1.32 -0.45 2.09
C 2.75 0.07 1.89
C 3.18 0.29 0.44
C 2.21 1.15 -0.32
C 2.35 1.35 -1.85
C 0.81 1.26 -1.96
C 0.82 0.54 -0.60
N -4.48 -0.32 -1.11
N -5.20 -1.44 -1.26
H -5.00 -3.53 -0.90
H -2.52 -2.74 0.00
H -0.73 1.75 0.29
H 0.59 1.56 2.20
H -0.64 0.36 2.48
H 1.24 -0.79 3.13
H 1.14 -1.33 1.47
H 2.85 1.01 2.44
H 3.45 -0.63 2.36
H 4.18 0.73 0.42
H 3.25 -0.68 -0.07
H 2.09 2.13 0.16
H 2.83 0.48 -2.31
H 2.84 2.25 -2.21
H 0.38 0.74 -2.82
H 0.35 2.25 -1.87
H 0.95 -0.53 -0.76
H -6.12 -1.37 -1.64

Rotational constants (GHz): 1.165, 0.253, 0.227

c1cc(/N=N/[C@H]2CCCC[C@@H]3CC[C@@H]32)n[nH]1, C12H18N4

34
C12H18N4
C 3.28 -0.80 4.23
C 2.57 -0.14 3.25
C 1.68 -1.12 2.77
N 0.69 -1.04 1.76
N 0.62 0.09 1.25
C -0.39 0.17 0.19
C -1.29 1.37 0.45
C -2.68 1.22 -0.18
C -2.73 1.28 -1.70
C -1.89 0.23 -2.43
C -0.40 0.55 -2.44
C 0.48 -0.52 -3.13
C 0.90 -1.05 -1.74
C 0.37 0.26 -1.12
N 1.82 -2.29 3.39
N 2.80 -2.06 4.27
H 4.07 -0.47 4.88
H 2.67 0.88 2.93
H -0.99 -0.75 0.22
H -0.80 2.28 0.10
H -1.41 1.48 1.53
H -3.11 0.27 0.16
H -3.32 2.01 0.22
H -3.77 1.18 -2.01
H -2.41 2.28 -2.03
H -2.06 -0.76 -2.00
H -2.22 0.17 -3.47
H -0.27 1.56 -2.82
H -0.05 -1.22 -3.78
H 1.31 -0.08 -3.67
H 1.96 -1.28 -1.59
H 0.31 -1.90 -1.42
H 1.17 0.99 -0.99
H 3.09 -2.81 4.87

Rotational constants (GHz): 1.202, 0.251, 0.225

c1cc(/N=N/C2CCCCCC2)nnn1, C10H15N5

30
C10H15N5
C -4.55 -0.38 -2.08
C -3.27 -0.55 -1.60
C -2.29 0.02 -2.39
N -0.89 -0.07 -2.11
N -0.67 -0.14 -0.89
C 0.77 -0.22 -0.58
C 0.97 -1.36 0.42
C 0.71 -1.01 1.89
C 1.93 -0.42 2.59
C 2.31 0.99 2.18
C 2.50 1.22 0.68
C 1.18 1.17 -0.10
N -2.56 0.66 -3.53
N -3.82 0.79 -3.92
N -4.82 0.27 -3.22
H -5.42 -0.78 -1.57
H -3.04 -1.07 -0.69
H 1.30 -0.46 -1.51
H 0.32 -2.18 0.11
H 1.99 -1.72 0.32
H -0.15 -0.34 1.98
H 0.43 -1.93 2.41
H 1.77 -0.43 3.67
H 2.78 -1.09 2.40
H 3.23 1.27 2.70
H 1.54 1.69 2.53
H 2.94 2.20 0.53
H 3.21 0.50 0.27
H 1.23 1.81 -0.99
H 0.38 1.57 0.52

Rotational constants (GHz): 1.763, 0.246, 0.231

c1cc(/N=N/[C@H]2CCS[C@H]3CCCN[C@H]23)cc(Nc2nc[nH]n2)n1, C15H20N8S

44
C15H20N8S
C -3.27 -2.49 2.89
C -2.90 -2.40 1.55
C -2.02 -1.39 1.20
N -1.66 -1.33 -0.19
N -1.09 -0.27 -0.51
C -0.72 -0.24 -1.93
C -1.40 0.97 -2.57
C -0.61 2.25 -2.35
S 0.93 2.23 -3.32
C 1.32 0.45 -3.28
C 2.83 0.31 -3.41
C 3.27 -1.14 -3.26
C 2.74 -1.70 -1.94
N 1.30 -1.57 -1.81
C 0.81 -0.21 -2.00
C -1.51 -0.53 2.16
C -1.94 -0.72 3.47
N -1.53 0.06 4.54
C -0.67 1.13 4.55
N -0.43 1.75 5.74
C 0.41 2.70 5.39
N 0.66 2.65 4.08
N -0.04 1.63 3.50
N -2.81 -1.68 3.84
H -3.96 -3.26 3.22
H -3.29 -3.08 0.81
H -1.08 -1.16 -2.40
H -2.40 1.07 -2.15
H -1.51 0.79 -3.64
H -0.39 2.39 -1.30
H -1.17 3.11 -2.71
H 0.84 -0.04 -4.14
H 3.30 0.91 -2.62
H 3.16 0.72 -4.37
H 2.87 -1.74 -4.09
H 4.35 -1.22 -3.30
H 3.20 -1.15 -1.11
H 3.00 -2.75 -1.82
H 0.84 -2.18 -2.47
H 1.18 0.39 -1.16
H -0.82 0.26 1.90
H -1.92 -0.20 5.43
H 0.86 3.43 6.04
H 1.25 3.23 3.51

Rotational constants (GHz): 0.310, 0.115, 0.100